Bonds broken and formed, computed (isolated molecules, 298.15 K, bond dissociation enthalpies in kcal/mol, ±0.5 kcal/mol)

OCC1CC=CCC1 + hydrogen chloride (Cl) -> ClC1CC=CCC1 + methanol (CO): ΔH 6.9 kcal/mol
  broken: C-C in OCC1CC=CCC1 85.7, Cl-H in hydrogen chloride (Cl) 103.0
  formed: C-Cl in ClC1CC=CCC1 85.8, C-H in methanol (CO) 96.0

OCC1CCC=CC1F + hydrogen chloride (Cl) -> OCC1CCC=CC1(F)Cl + hydrogen ([H][H]): ΔH 12.3 kcal/mol
  broken: C-H in OCC1CCC=CC1F 84.6, Cl-H in hydrogen chloride (Cl) 103.0
  formed: C-Cl in OCC1CCC=CC1(F)Cl 71.2, H-H in hydrogen ([H][H]) 104.1